**Conformers of CC(C)c1ccnc(F)n1 (computed, isolated molecules, atoms numbered as in the SMILES, hydrogens last, ±0.1 kcal/mol)**

conformer,shape,ΔE (kcal/mol)
1,C1-C2-C4-C5 119°,0.00
2,C1-C2-C4-C5 62°,0.90